Conformers (calculated, gas phase, atoms numbered as in the SMILES, hydrogens last, ±0.1 kcal/mol):

CS(=O)(=O)c1cnc(O)cc1OC(=O)[C@@H]1C[C@@H](C(F)(F)F)C1

conformer	shape	relative energy (kcal/mol)
1	C1-S2-C5-C6 -82°; N7-C8-O9-H27 0°; C10-C11-O12-C13 120°; C11-O12-C13-O14 -11°; O12-C13-C15-C16 -37°	0.00
2	C1-S2-C5-C6 -82°; N7-C8-O9-H27 0°; C10-C11-O12-C13 118°; C11-O12-C13-O14 -5°; O12-C13-C15-C16 -63°	0.19
3	C1-S2-C5-C6 114°; N7-C8-O9-H27 1°; C10-C11-O12-C13 72°; C11-O12-C13-O14 -4°; O12-C13-C15-C16 -101°	1.08
4	C1-S2-C5-C6 82°; N7-C8-O9-H27 0°; C10-C11-O12-C13 -119°; C11-O12-C13-O14 12°; O12-C13-C15-C16 -91°	1.20
5	C1-S2-C5-C6 -110°; N7-C8-O9-H27 -1°; C10-C11-O12-C13 -87°; C11-O12-C13-O14 11°; O12-C13-C15-C16 -83°	1.89

CC(C)C/C=C/CCO

conformer	shape	relative energy (kcal/mol)
1	C1-C2-C4-C5 -174°; C2-C4-C5-C6 -116°; C5-C6-C7-C8 108°; C6-C7-C8-O9 -63°; C7-C8-O9-H25 48°	0.00
2	C1-C2-C4-C5 63°; C2-C4-C5-C6 -124°; C5-C6-C7-C8 -109°; C6-C7-C8-O9 63°; C7-C8-O9-H25 -48°	0.01
3	C1-C2-C4-C5 -62°; C2-C4-C5-C6 -115°; C5-C6-C7-C8 -107°; C6-C7-C8-O9 63°; C7-C8-O9-H25 -48°	0.32
4	C1-C2-C4-C5 62°; C2-C4-C5-C6 -121°; C5-C6-C7-C8 -109°; C6-C7-C8-O9 62°; C7-C8-O9-H25 -49°	0.63
5	C1-C2-C4-C5 -173°; C2-C4-C5-C6 -119°; C5-C6-C7-C8 -15°; C6-C7-C8-O9 -65°; C7-C8-O9-H25 50°	1.39

N[C@H](Cl)n1cnc(NC(=O)N(C(F)F)[C@H]2CCS2)c1O

conformer	shape	relative energy (kcal/mol)
1	H21-N1-C2-Cl3 -68°; N1-C2-N4-C5 26°; N6-C7-N8-C9 -160°; C7-N8-C9-O10 -6°; N8-C9-N11-C12 168°; hydrogen bond O20-H···O10 1.72 Å	0.00
2	H21-N1-C2-Cl3 68°; N1-C2-N4-C5 103°; N6-C7-N8-C9 -163°; C7-N8-C9-O10 -7°; N8-C9-N11-C12 169°; hydrogen bond O20-H···O10 1.70 Å	1.27
3	H21-N1-C2-Cl3 66°; N1-C2-N4-C5 -135°; N6-C7-N8-C9 172°; C7-N8-C9-O10 3°; N8-C9-N11-C12 -168°; hydrogen bond O20-H···O10 1.68 Å	1.77
4	H21-N1-C2-Cl3 68°; N1-C2-N4-C5 -135°; N6-C7-N8-C9 173°; C7-N8-C9-O10 -1°; N8-C9-N11-C12 -16°; hydrogen bond O20-H···O10 1.69 Å	3.99

N[C@H](Cl)n1cnc(NC(=O)N(C(F)F)[C@@H]2CCS2)c1O

conformer	shape	relative energy (kcal/mol)
1	H21-N1-C2-Cl3 66°; N1-C2-N4-C5 -135°; N6-C7-N8-C9 157°; C7-N8-C9-O10 9°; N8-C9-N11-C12 -167°; hydrogen bond O20-H···O10 1.70 Å	0.00
2	H21-N1-C2-Cl3 -173°; N1-C2-N4-C5 -135°; N6-C7-N8-C9 179°; C7-N8-C9-O10 -1°; N8-C9-N11-C12 169°; hydrogen bond O20-H···O10 1.69 Å	5.82
3	H21-N1-C2-Cl3 -52°; N1-C2-N4-C5 40°; N6-C7-N8-C9 -164°; C7-N8-C9-O10 -6°; N8-C9-N11-C12 -31°; hydrogen bond O20-H···O10 1.70 Å	6.85
4	H21-N1-C2-Cl3 -57°; N1-C2-N4-C5 -137°; N6-C7-N8-C9 -159°; C7-N8-C9-O10 -9°; N8-C9-N11-C12 154°; hydrogen bond O20-H···O10 1.70 Å	7.84
5	H21-N1-C2-Cl3 -172°; N1-C2-N4-C5 42°; N6-C7-N8-C9 154°; C7-N8-C9-O10 11°; N8-C9-N11-C12 -163°; hydrogen bond O20-H···O10 1.72 Å	7.92

CC(=O)[C@H]1[C@@H](CCO)[C@H]1C(F)F

conformer	shape	relative energy (kcal/mol)
1	C1-C2-C4-C5 134°; C4-C5-C6-C7 -81°; C5-C6-C7-O8 65°; C6-C7-O8-H22 61°; C5-C9-C10-F11 -88°	0.00
2	C1-C2-C4-C5 140°; C4-C5-C6-C7 -81°; C5-C6-C7-O8 -59°; C6-C7-O8-H22 -177°; C5-C9-C10-F11 158°	1.21
3	C1-C2-C4-C5 137°; C4-C5-C6-C7 157°; C5-C6-C7-O8 61°; C6-C7-O8-H22 -175°; C5-C9-C10-F11 154°	1.24
4	C1-C2-C4-C5 140°; C4-C5-C6-C7 164°; C5-C6-C7-O8 61°; C6-C7-O8-H22 71°; C5-C9-C10-F11 -85°	1.96

CC(=O)[C@H]1[C@@H](CCO)[C@@H]1C(F)F

conformer	shape	relative energy (kcal/mol)
1	C1-C2-C4-C5 127°; C4-C5-C6-C7 -89°; C5-C6-C7-O8 61°; C6-C7-O8-H22 173°; C5-C9-C10-F11 -155°	0.00
2	C1-C2-C4-C5 128°; C4-C5-C6-C7 -79°; C5-C6-C7-O8 -58°; C6-C7-O8-H22 -179°; C5-C9-C10-F11 82°	0.06
3	C1-C2-C4-C5 132°; C4-C5-C6-C7 154°; C5-C6-C7-O8 -63°; C6-C7-O8-H22 -66°; C5-C9-C10-F11 -35°	0.23
4	C1-C2-C4-C5 133°; C4-C5-C6-C7 161°; C5-C6-C7-O8 -60°; C6-C7-O8-H22 -174°; C5-C9-C10-F11 -35°	0.30
5	C1-C2-C4-C5 130°; C4-C5-C6-C7 154°; C5-C6-C7-O8 178°; C6-C7-O8-H22 60°; C5-C9-C10-F11 -150°	0.94